Enthalpies of homolysis of C=CC(N=C=O)C1CCC1 (calculated, gas phase, 298.15 K, ±2 kJ/mol)

bond,radicals formed,enthalpy of homolysis (kJ/mol)
C-C,[CH]=C (vinyl radical) + O=C=N[CH]C1CCC1,391
C-N,C=C[CH]C1CCC1 + [N]=C=O,329
C-C,C=C[CH]N=C=O + [CH]1CCC1,305
C-H,[CH]=CC(N=C=O)C1CCC1 + [H] (hydrogen atom),470
C-H,C=[C]C(N=C=O)C1CCC1 + [H] (hydrogen atom),458
C-H,C=C[C](N=C=O)C1CCC1 + [H] (hydrogen atom),330
C-H,C=CC(N=C=O)[C]1CCC1 + [H] (hydrogen atom),419
C-H,C=CC(N=C=O)C1[CH]CC1 + [H] (hydrogen atom),420
C-H,C=CC(N=C=O)C1C[CH]C1 + [H] (hydrogen atom),421